Conformers of CN(CC1CC1)C(=O)CC#N, computed (isolated molecules, atoms numbered as in the SMILES, hydrogens last, ±0.004 eV)

conformer	shape	relative energy (eV)
1	C1-N2-C3-C4 68°; N2-C3-C4-C5 146°; C1-N2-C7-O8 -173°; N2-C7-C9-C10 -67°	0.000
2	C1-N2-C3-C4 73°; N2-C3-C4-C5 -88°; C1-N2-C7-O8 -172°; N2-C7-C9-C10 -67°	0.014
3	C1-N2-C3-C4 71°; N2-C3-C4-C5 148°; C1-N2-C7-O8 -171°; N2-C7-C9-C10 65°	0.017
4	C1-N2-C3-C4 88°; N2-C3-C4-C5 -158°; C1-N2-C7-O8 -174°; N2-C7-C9-C10 58°	0.026
5	C1-N2-C3-C4 -74°; N2-C3-C4-C5 87°; C1-N2-C7-O8 -2°; N2-C7-C9-C10 66°	0.028